# Heats of reaction, computed (gas phase, 298.15 K, ±0.03 eV)

reaction: type; heat of reaction (eV)
CC(C)(C)CNC(=O)O + NCO -> CC(C)(C)CNC(=O)NCO + O: reverse of the hydrolysis of the C(=O)-N bond; -0.182
CC(C)(CCl)CNC(=O)NCO + Cl -> CC(C)(C)CNC(=O)NCO + ClCl: reverse of the chlorination of a saturated carbon; 1.231
CC + CC(C)CNC(=O)NCS -> CC(C)(C)CNC(=O)NCS + C: reverse of the exchange of groups with methane; -0.253
CC(C)(C)CNC(=O)O + NCS -> CC(C)(C)CNC(=O)NCS + O: reverse of the hydrolysis of the C(=O)-N bond; -0.143
CC(C)(C)C(Cl)NC(=O)NCS(C)(=O)=O + Cl -> CC(C)(C)CNC(=O)NCS(C)(=O)=O + ClCl: reverse of the chlorination of a saturated carbon; 1.288
CC(C)(C)C + CNC(=O)NCS(C)(=O)=O -> CC(C)(C)CNC(=O)NCS(C)(=O)=O + C: reverse of the exchange of groups with methane; -0.225
CC(C)C + CCNC(=O)NC[N+](=O)[O-] -> CC(C)(C)CNC(=O)NC[N+](=O)[O-] + C: reverse of the exchange of groups with methane; -0.264
CC(C)(C)CNC(=O)NC(Cl)[N+](=O)[O-] + Cl -> CC(C)(C)CNC(=O)NC[N+](=O)[O-] + ClCl: reverse of the chlorination of a saturated carbon; 1.041